**Calculated conformers (isolated molecules, atoms numbered as in the SMILES, hydrogens last, ±0.1 kcal/mol)**

**OC1=C[C@@H]1c1ccco1**

conformer: shape, energy above the lowest (kcal/mol)
1: H10-O1-C2-C3 177°; C3-C4-C5-C6 145°, 0.00
2: H10-O1-C2-C3 178°; C3-C4-C5-C6 -21°, 0.12
3: H10-O1-C2-C3 0°; C3-C4-C5-C6 -19°, 0.73
4: H10-O1-C2-C3 -1°; C3-C4-C5-C6 -64°, 0.90
5: H10-O1-C2-C3 178°; C3-C4-C5-C6 -126°, 2.35

**C[C@@H]1OCC[C@H]1CCO**

1: C5-C6-C7-C8 52°; C6-C7-C8-O9 70°; C7-C8-O9-H23 -69°; hydrogen bond O9-H···O3 1.88 Å, 0.00
2: C5-C6-C7-C8 -62°; C6-C7-C8-O9 -60°; C7-C8-O9-H23 -178°, 1.39
3: C5-C6-C7-C8 -63°; C6-C7-C8-O9 -59°; C7-C8-O9-H23 -65°, 1.55
4: C5-C6-C7-C8 -64°; C6-C7-C8-O9 -178°; C7-C8-O9-H23 -180°, 1.71
5: C5-C6-C7-C8 -65°; C6-C7-C8-O9 -180°; C7-C8-O9-H23 60°, 1.79

**C#C[C@@H]1C[C@@]1(CCOC)SC**

1: C4-C5-C6-C7 79°; C5-C6-C7-O8 -178°; C6-C7-O8-C9 -179°; C4-C5-S10-C11 143°, 0.00
2: C4-C5-C6-C7 -152°; C5-C6-C7-O8 177°; C6-C7-O8-C9 -81°; C4-C5-S10-C11 -76°, 0.84
3: C4-C5-C6-C7 82°; C5-C6-C7-O8 180°; C6-C7-O8-C9 77°; C4-C5-S10-C11 146°, 1.12
4: C4-C5-C6-C7 77°; C5-C6-C7-O8 -176°; C6-C7-O8-C9 -77°; C4-C5-S10-C11 143°, 1.25
5: C4-C5-C6-C7 -148°; C5-C6-C7-O8 -179°; C6-C7-O8-C9 82°; C4-C5-S10-C11 -75°, 1.34

**C#C[C@@H]1C[C@]1(CCOC)SC**

1: C4-C5-C6-C7 -83°; C5-C6-C7-O8 66°; C6-C7-O8-C9 -177°; C4-C5-S10-C11 -144°, 0.00
2: C4-C5-C6-C7 159°; C5-C6-C7-O8 -58°; C6-C7-O8-C9 180°; C4-C5-S10-C11 -135°, 0.69
3: C4-C5-C6-C7 157°; C5-C6-C7-O8 -170°; C6-C7-O8-C9 -178°; C4-C5-S10-C11 -135°, 1.73
4: C4-C5-C6-C7 -96°; C5-C6-C7-O8 -91°; C6-C7-O8-C9 170°; C4-C5-S10-C11 -151°, 1.73
5: C4-C5-C6-C7 -79°; C5-C6-C7-O8 176°; C6-C7-O8-C9 80°; C4-C5-S10-C11 -144°, 1.79